Conformers, computed (isolated molecules, atoms numbered as in the SMILES, hydrogens last, ±0.1 kcal/mol)

**NN/C(=N/O)OCN1C[C@H](O)[C@@H](OC(F)(F)F)[C@@H]1B(O)OC=O**

conformer,shape,ΔE (kcal/mol)
1,H24-N1-N2-C3 -28°; N1-N2-C3-N4 -19°; C3-N4-O5-H27 179°; N2-C3-O6-C7 130°; C3-O6-C7-N8 -140°; hydrogen bond O20-H···O23 1.91 Å,0.00
2,H24-N1-N2-C3 161°; N1-N2-C3-N4 120°; C3-N4-O5-H27 3°; N2-C3-O6-C7 -20°; C3-O6-C7-N8 -155°; hydrogen bond O20-H···N8 2.13 Å,1.32
3,H24-N1-N2-C3 -82°; N1-N2-C3-N4 21°; C3-N4-O5-H27 178°; N2-C3-O6-C7 -114°; C3-O6-C7-N8 112°; hydrogen bond O20-H···O23 1.90 Å,2.53
4,H24-N1-N2-C3 86°; N1-N2-C3-N4 -127°; C3-N4-O5-H27 178°; N2-C3-O6-C7 30°; C3-O6-C7-N8 154°; hydrogen bond O20-H···O5 1.87 Å,3.73
5,H24-N1-N2-C3 -93°; N1-N2-C3-N4 -106°; C3-N4-O5-H27 179°; N2-C3-O6-C7 16°; C3-O6-C7-N8 -179°; hydrogen bond N1-H···O23 2.29 Å,7.58

**NN/C(=N/O)c1cccnc1CSc1cccs1**

conformer,shape,ΔE (kcal/mol)
1,H19-N1-N2-C3 78°; N1-N2-C3-N4 -12°; C3-N4-O5-H22 176°; N2-C3-C6-C7 57°; N10-C11-C12-S13 -71°,0.00
2,H19-N1-N2-C3 27°; N1-N2-C3-N4 12°; C3-N4-O5-H22 -177°; N2-C3-C6-C7 -66°; N10-C11-C12-S13 101°,3.56